Vibrations of CN(C)C[C@@H](Br)CC=O, C6H12BrNO (calculated, isolated molecules, harmonic)

Vibrational wavenumbers, cm⁻¹: 53, 68, 92, 114, 162, 217, 232, 247, 256, 333, 355, 419, 442, 445, 515, 734, 791, 868, 915, 968, 1037, 1069, 1076, 1091, 1123, 1141, 1170, 1190, 1197, 1274, 1296, 1317, 1339, 1369, 1401, 1418, 1448, 1468, 1474, 1492, 1499, 1505, 1509, 1519, 1767, 2943, 2959, 2967, 3005, 3044, 3077, 3082, 3086, 3100, 3117, 3122, 3130
Zero-point energy: 111.6 kcal/mol
Entropy at 298.15 K (vibrations below 60 cm^-1 counted as 60): 439.5 J/(mol K)
Rotational constants (GHz): 1.641, 0.621, 0.500